# Computed bond strengths (isolated molecules, 298.15 K, ±0.5 kcal/mol)

## CC(C#N)CC(F)(F)F

bond	radicals formed	bond dissociation enthalpy (kcal/mol)
C-F	CC(C#N)C[C](F)F + [F] (fluorine atom)	126.4
C-C	C[CH]CC(F)(F)F + [C]#N	116.5
C-H	[CH2]C(C#N)CC(F)(F)F + [H] (hydrogen atom)	103.5
C-H	CC(C#N)[CH]C(F)(F)F + [H] (hydrogen atom)	102.9
C-C	[CH2]C(C)C#N + F[C](F)F	99.8
C-H	C[C](C#N)CC(F)(F)F + [H] (hydrogen atom)	90.1
C-C	[CH3] (methyl radical) + N#C[CH]CC(F)(F)F	82.3
C-C	C[CH]C#N + [CH2]C(F)(F)F	81.7

## CC(C#N)CC(N)=O

bond	radicals formed	bond dissociation enthalpy (kcal/mol)
C-C	C[CH]CC(N)=O + [C]#N	119.5
N-H	CC(C#N)CC([NH])=O + [H] (hydrogen atom)	113.1
C-H	[CH2]C(C#N)CC(N)=O + [H] (hydrogen atom)	103.1
C-N	CC(C#N)C[C]=O + [NH2] (amino radical)	100.1
C-H	CC(C#N)[CH]C(N)=O + [H] (hydrogen atom)	96.1
C-H	C[C](C#N)CC(N)=O + [H] (hydrogen atom)	90.6
C-C	[CH2]C(C)C#N + N[C]=O	88.9
C-C	[CH3] (methyl radical) + N#C[CH]CC(N)=O	82.8
C-C	C[CH]C#N + [CH2]C(N)=O	78.4